## Reaction energies (computed, isolated molecules, 298.15 K, ±0.019 to 0.04 eV)

reaction	heat of reaction (eV)	ΔG (eV)	log10 K
CCCNC(=O)c1ccccc1 + methane (C) -> propane (CCC) + CNC(=O)c1ccccc1	0.209	0.116	-2.0
CCCNC(=O)c1ccccc1 + chlorine (ClCl) -> CCCNC(=O)c1ccccc1Cl + hydrogen chloride (Cl)	-1.191	-1.145	19.3
CCCNC(=O)c1ccccc1 + nitric acid (O[N+](=O)[O-]) -> CCCNC(=O)c1ccc([N+](=O)[O-])cc1 + water (O)	-1.289	-1.224	20.7
CCCNC(=O)c1ccccc1 + chlorine (ClCl) -> CCCNC(=O)c1cccc(Cl)c1 + hydrogen chloride (Cl)	-1.263	-1.238	20.9
CCCNC(=O)c1ccccc1 + water (O) -> CCCN + benzoic acid (O=C(O)c1ccccc1)	0.255	0.195	-3.3
CCCNC(=O)c1ccccc1 + nitric acid (O[N+](=O)[O-]) -> CCCNC(=O)c1ccccc1[N+](=O)[O-] + water (O)	-1.120	-1.036	17.5
CCCNC(=O)c1ccccc1 + chlorine (ClCl) -> O=C(NCCCCl)c1ccccc1 + hydrogen chloride (Cl)	-1.296	-1.243	21.0
CCCNC(=O)c1ccccc1 + chlorine (ClCl) -> CC(Cl)CNC(=O)c1ccccc1 + hydrogen chloride (Cl)	-1.430	-1.380	23.3
CCC(C)CBr + chlorine (ClCl) -> CC(CBr)CCCl + hydrogen chloride (Cl)	-1.277	-1.241	21.0
CCC(C)CBr + methane (C) -> propane (CCC) + CCCBr	0.188	0.104	-1.8
CCC(C)CBr + hydrogen chloride (Cl) -> CCC(C)CCl + hydrogen bromide (Br)	0.100	0.098	-1.6
CCC(C)CBr + ammonia (N) -> CCC(C)CN + hydrogen bromide (Br)	0.293	0.301	-5.1
CCC(C)CBr + chlorine (ClCl) -> CC(Cl)C(C)CBr + hydrogen chloride (Cl)	-1.351	-1.314	22.2
CCC(C)CBr -> C=C(C)CC + hydrogen bromide (Br)	0.660	0.193	-3.3
CCC(C)CBr + methane (C) -> bromoethane (CCBr) + butane (CCCC)	0.196	0.107	-1.8
C=COC(C=CC(N)=O)CO + methane (C) -> C=COC(C=C)CO + acetamide (CC(N)=O)	0.232	0.125	-2.1
C=COC(C=CC(N)=O)CO + 1,3-butadiene (C=CC=C) -> C=COC(CO)C1CC=CCC1C(N)=O	-1.628	-0.917	15.5
C=COC(C=CC(N)=O)CO + hydrogen chloride (Cl) -> CC(Cl)OC(C=CC(N)=O)CO	-0.740	-0.237	4.0
C=COC(C=CC(N)=O)CO + hydrogen bromide (Br) -> CC(Br)OC(C=CC(N)=O)CO	-0.757	-0.266	4.5
C=COC(C=CC(N)=O)CO -> C=COC(C=O)C=CC(N)=O + hydrogen ([H][H])	0.925	0.542	-9.2
C=COC(C=CC(N)=O)CO + hydrogen bromide (Br) -> C=COC(CO)C(Br)CC(N)=O	-0.673	-0.139	2.4
C=COC(C=CC(N)=O)CO + methane (C) -> C=COCC=CC(N)=O + ethanol (CCO)	0.263	0.160	-2.7
C=COC(C=CC(N)=O)CO + hydrogen ([H][H]) -> CCOC(C=CC(N)=O)CO	-1.155	-0.766	12.9
N#Cc1ccc2cccc(O)c2c1 + nitric acid (O[N+](=O)[O-]) -> N#Cc1ccc2cccc(O)c2c1[N+](=O)[O-] + water (O)	-0.807	-0.734	12.4
N#Cc1ccc2cccc(O)c2c1 + nitric acid (O[N+](=O)[O-]) -> N#Cc1cc([N+](=O)[O-])c2cccc(O)c2c1 + water (O)	-1.059	-1.000	16.9
N#Cc1ccc2cccc(O)c2c1 + methane (C) -> hydrogen cyanide (C#N) + Cc1ccc2cccc(O)c2c1	0.387	0.351	-5.9
N#Cc1ccc2cccc(O)c2c1 + chlorine (ClCl) -> N#Cc1cc(Cl)c2cccc(O)c2c1 + hydrogen chloride (Cl)	-1.219	-1.196	20.2
N#Cc1ccc2cccc(O)c2c1 + chlorine (ClCl) -> N#Cc1ccc2ccc(Cl)c(O)c2c1 + hydrogen chloride (Cl)	-1.315	-1.287	21.8
N#Cc1ccc2cccc(O)c2c1 + water (O) -> NC(=O)c1ccc2cccc(O)c2c1	-0.772	-0.280	4.7